Heats of reaction, calculated (isolated molecules, 298.15 K, machine-learned potential, ±4 kJ/mol)

| reaction | type | ΔH (kJ/mol) | ΔG (kJ/mol) |
| --- | --- | --- | --- |
| CCOc1[nH]ncc1C + ClCl (chlorine) ⇌ Cc1cn[nH]c1OC(C)Cl + Cl (hydrogen chloride) | chlorination of a saturated carbon | -139 | -137 |
| CCOc1[nH]ncc1C + ClCl (chlorine) ⇌ CCOc1[nH]ncc1CCl + Cl (hydrogen chloride) | chlorination of a saturated carbon | -118 | -116 |
| CCOc1[nH]ncc1NS(=O)(=O)c1nc(Cl)ccc1C + ClCl (chlorine) ⇌ CCOc1[nH]nc(Cl)c1NS(=O)(=O)c1nc(Cl)ccc1C + Cl (hydrogen chloride) | chlorination of the aromatic ring | -112 | -107 |
| CCOc1[nH]ncc1NS(=O)(=O)c1nc(Cl)ccc1C + ClCl (chlorine) ⇌ Cc1ccc(Cl)nc1S(=O)(=O)Nc1cn[nH]c1OCCCl + Cl (hydrogen chloride) | chlorination of a saturated carbon | -106 | -100 |